## Reaction energies (computed, gas phase, 298.15 K, ±0.5 to 1.2 kcal/mol)

reaction,reaction enthalpy (kcal/mol),Gibbs energy of reaction (kcal/mol)
NC1COC(O)C1 = NC1C=COC1 + O,16.3,4.3
C=CC(O)C(C)(C1CC(C#N)C1)n1cccn1 + C=CC=C = CC(C1CC(C#N)C1)(C(O)C1CC=CCC1)n1cccn1,-36.3,-21.2
C=COC(C=CC(=O)O)CC#N + C=CC=C = C=COC(CC#N)C1CC=CCC1C(=O)O,-39.3,-24.0
N#CNC(=O)c1ccccn1 + ClCl = N#CNC(=O)c1ccc(Cl)cn1 + Cl,-27.5,-27.0
Cc1ccc(C2CC2)nn1 + ClCl = ClCc1ccc(C2CC2)nn1 + Cl,-26.6,-25.5
C(#Cc1cccc2cnnnc12)c1cccc2ncccc12 + ClCl = Clc1ccc(C#Cc2cccc3cnnnc23)c2cccnc12 + Cl,-27.4,-26.7